Conformers, calculated (isolated molecules, atoms numbered as in the SMILES, hydrogens last, machine-learned potential, ±0.4 kJ/mol):

**N[C@@H]1CC[C@H](Cl)C[C@@H]1O**

conformer  shape                                                                                                                            ΔE (kJ/mol)
1          H10-N1-C2-C3 -78°; C7-C8-O9-H21 -85°; N1 on C2 axial; Cl6 on C5 equatorial; O9 on C8 equatorial; hydrogen bond O9-H···N1 2.16 Å  0.0
2          H10-N1-C2-C3 175°; C7-C8-O9-H21 51°; N1 on C2 axial; Cl6 on C5 equatorial; O9 on C8 equatorial                                   4.8
3          H10-N1-C2-C3 -46°; C7-C8-O9-H21 -39°; N1 on C2 equatorial; Cl6 on C5 axial; O9 on C8 axial                                       5.8
4          H10-N1-C2-C3 60°; C7-C8-O9-H21 57°; N1 on C2 axial; Cl6 on C5 equatorial; O9 on C8 equatorial                                    8.6
5          H10-N1-C2-C3 54°; C7-C8-O9-H21 174°; N1 on C2 equatorial; Cl6 on C5 axial; O9 on C8 axial                                        20.8

**N[C@@H]1CC[C@H](Cl)C[C@H]1O**

conformer  shape                                                                                                                            ΔE (kJ/mol)
1          H10-N1-C2-C3 -70°; C7-C8-O9-H21 164°; N1 on C2 equatorial; Cl6 on C5 axial; O9 on C8 equatorial; hydrogen bond O9-H···N1 2.24 Å  0.0
2          H10-N1-C2-C3 178°; C7-C8-O9-H21 -73°; N1 on C2 equatorial; Cl6 on C5 axial; O9 on C8 equatorial                                  8.2
3          H10-N1-C2-C3 169°; C7-C8-O9-H21 55°; N1 on C2 equatorial; Cl6 on C5 axial; O9 on C8 equatorial                                   10.6
4          H10-N1-C2-C3 -55°; C7-C8-O9-H21 -58°; N1 on C2 axial; Cl6 on C5 equatorial; O9 on C8 axial                                       13.1
5          H10-N1-C2-C3 179°; C7-C8-O9-H21 -177°; N1 on C2 axial; Cl6 on C5 equatorial; O9 on C8 axial                                      16.2

**C[Si](C)(C)[C@@]12CCCC[C@H]1CSCC2**

conformer  shape                                                                                                                                        ΔE (kJ/mol)
1          C1-Si2-C5-C6 -86°; Si2 on C5 axial; C14 on C5 equatorial; C11 on C10 equatorial; Si2 on C5 axial; C6 on C5 equatorial; C9 on C10 equatorial  0.0
2          C1-Si2-C5-C6 -79°                                                                                                                            14.9
3          C1-Si2-C5-C6 -165°                                                                                                                           18.6

**NS(=O)(=O)[C@@H]1C[C@@](Cl)(CCc2ccccc2)C[C@@H]1OC(F)(F)F**

conformer  shape                                                                                              ΔE (kJ/mol)
1          H24-N1-S2-O3 111°; N1-S2-C5-C6 47°; C6-C7-C9-C10 176°; C7-C9-C10-C11 180°; C9-C10-C11-C12 95°      0.0
2          H24-N1-S2-O3 110°; N1-S2-C5-C6 47°; C6-C7-C9-C10 51°; C7-C9-C10-C11 72°; C9-C10-C11-C12 55°        2.4
3          H24-N1-S2-O3 13°; N1-S2-C5-C6 -176°; C6-C7-C9-C10 -75°; C7-C9-C10-C11 64°; C9-C10-C11-C12 69°      3.8
4          H24-N1-S2-O3 -115°; N1-S2-C5-C6 -175°; C6-C7-C9-C10 -62°; C7-C9-C10-C11 -177°; C9-C10-C11-C12 86°  4.0
5          H24-N1-S2-O3 129°; N1-S2-C5-C6 -75°; C6-C7-C9-C10 -73°; C7-C9-C10-C11 63°; C9-C10-C11-C12 -104°    6.5

**NS(=O)(=O)[C@@H]1C[C@@](Cl)(CCc2ccccc2)C[C@H]1OC(F)(F)F**

conformer  shape                                                                                             ΔE (kJ/mol)
1          H24-N1-S2-O3 138°; N1-S2-C5-C6 -175°; C6-C7-C9-C10 177°; C7-C9-C10-C11 180°; C9-C10-C11-C12 96°   0.0
2          H24-N1-S2-O3 -131°; N1-S2-C5-C6 65°; C6-C7-C9-C10 -173°; C7-C9-C10-C11 -62°; C9-C10-C11-C12 114°  0.7
3          H24-N1-S2-O3 1°; N1-S2-C5-C6 -61°; C6-C7-C9-C10 -63°; C7-C9-C10-C11 72°; C9-C10-C11-C12 55°       1.5
4          H24-N1-S2-O3 -130°; N1-S2-C5-C6 65°; C6-C7-C9-C10 -58°; C7-C9-C10-C11 -179°; C9-C10-C11-C12 85°   2.0
5          H24-N1-S2-O3 -124°; N1-S2-C5-C6 -176°; C6-C7-C9-C10 49°; C7-C9-C10-C11 60°; C9-C10-C11-C12 -113°  5.4

**NS(=O)(=O)[C@@H]1C[C@](Cl)(CCc2ccccc2)C[C@@H]1OC(F)(F)F**

conformer  shape                                                                                             ΔE (kJ/mol)
1          H24-N1-S2-O3 147°; N1-S2-C5-C6 -176°; C6-C7-C9-C10 57°; C7-C9-C10-C11 -178°; C9-C10-C11-C12 -90°  0.0
2          H24-N1-S2-O3 -26°; N1-S2-C5-C6 67°; C6-C7-C9-C10 56°; C7-C9-C10-C11 176°; C9-C10-C11-C12 -87°     2.0
3          H24-N1-S2-O3 -26°; N1-S2-C5-C6 55°; C6-C7-C9-C10 -175°; C7-C9-C10-C11 -179°; C9-C10-C11-C12 82°   4.0
4          H24-N1-S2-O3 -135°; N1-S2-C5-C6 -58°; C6-C7-C9-C10 64°; C7-C9-C10-C11 -66°; C9-C10-C11-C12 115°   4.9